Conformers (calculated, isolated molecules, atoms numbered as in the SMILES, hydrogens last, from a machine-learned potential, ±0.004 eV):

C[C@@H](O[C@@]12CCO[C@H]1SCN2)C(=O)[C@@]1(CCO)CCCCO1

conformer: shape, energy above the lowest (eV)
1: C1-C2-O3-C4 -67°; C2-O3-C4-C5 95°; C1-C2-C12-O13 -22°; C2-C12-C14-C15 85°; C12-C14-C15-C16 -175°; C12 on C14 axial; C15 on C14 equatorial, 0.000
2: C1-C2-O3-C4 -136°; C2-O3-C4-C5 -44°; C1-C2-C12-O13 129°; C2-C12-C14-C15 93°; C12-C14-C15-C16 -166°; C12 on C14 axial; C15 on C14 equatorial; hydrogen bond O17-H···O22 1.97 Å, 0.108
3: C1-C2-O3-C4 -70°; C2-O3-C4-C5 93°; C1-C2-C12-O13 84°; C2-C12-C14-C15 154°; C12-C14-C15-C16 76°; C12 on C14 equatorial; C15 on C14 axial, 0.119
4: C1-C2-O3-C4 -144°; C2-O3-C4-C5 -131°; C1-C2-C12-O13 -90°; C2-C12-C14-C15 102°; C12-C14-C15-C16 65°; C12 on C14 equatorial; C15 on C14 axial, 0.142

OB(O)[C@@H](Cl)CCOC(F)(F)F

1: H13-O1-B2-O3 -4°; O1-B2-O3-H14 -179°; O1-B2-C4-Cl5 175°; B2-C4-C6-C7 -65°; C4-C6-C7-O8 58°, 0.000
2: H13-O1-B2-O3 -4°; O1-B2-O3-H14 -173°; O1-B2-C4-Cl5 146°; B2-C4-C6-C7 53°; C4-C6-C7-O8 -75°, 0.126
3: H13-O1-B2-O3 -179°; O1-B2-O3-H14 -178°; O1-B2-C4-Cl5 173°; B2-C4-C6-C7 -63°; C4-C6-C7-O8 60°, 0.173